**Calculated conformers (gas phase, atoms numbered as in the SMILES, hydrogens last, machine-learned potential, ±0.4 kJ/mol)**

COC(=O)[C@@H]1CO[C@@H](CCC[C@H]2CCOCN2)N1

| conformer | shape | ΔE (kJ/mol) |
| --- | --- | --- |
| 1 | C1-O2-C3-O4 -1°; O2-C3-C5-C6 75°; O7-C8-C9-C10 -57°; C8-C9-C10-C11 -64°; C9-C10-C11-C12 178°; C11 on C12 equatorial | 0.0 |
| 2 | C1-O2-C3-O4 3°; O2-C3-C5-C6 -149°; O7-C8-C9-C10 -57°; C8-C9-C10-C11 -66°; C9-C10-C11-C12 180°; C11 on C12 equatorial | 0.8 |
| 3 | C1-O2-C3-O4 -1°; O2-C3-C5-C6 -84°; O7-C8-C9-C10 -177°; C8-C9-C10-C11 177°; C9-C10-C11-C12 177°; C11 on C12 equatorial | 1.9 |
| 4 | C1-O2-C3-O4 -1°; O2-C3-C5-C6 -84°; O7-C8-C9-C10 -174°; C8-C9-C10-C11 -176°; C9-C10-C11-C12 -59°; C11 on C12 axial; hydrogen bond N18-H···O4 2.25 Å | 3.2 |
| 5 | C1-O2-C3-O4 -2°; O2-C3-C5-C6 70°; O7-C8-C9-C10 -62°; C8-C9-C10-C11 -169°; C9-C10-C11-C12 -62°; C11 on C12 equatorial | 8.4 |

COC(=O)[C@@H]1CO[C@H](CCC[C@@H]2CCOCN2)N1

| conformer | shape | ΔE (kJ/mol) |
| --- | --- | --- |
| 1 | C1-O2-C3-O4 -1°; O2-C3-C5-C6 -75°; O7-C8-C9-C10 60°; C8-C9-C10-C11 69°; C9-C10-C11-C12 -175°; C11 on C12 equatorial; hydrogen bond N18-H···O4 2.18 Å | 0.0 |
| 2 | C1-O2-C3-O4 0°; O2-C3-C5-C6 88°; O7-C8-C9-C10 63°; C8-C9-C10-C11 -176°; C9-C10-C11-C12 -59°; C11 on C12 equatorial | 7.0 |
| 3 | C1-O2-C3-O4 0°; O2-C3-C5-C6 91°; O7-C8-C9-C10 175°; C8-C9-C10-C11 -178°; C9-C10-C11-C12 -60°; C11 on C12 equatorial | 7.7 |
| 4 | C1-O2-C3-O4 0°; O2-C3-C5-C6 89°; O7-C8-C9-C10 -63°; C8-C9-C10-C11 174°; C9-C10-C11-C12 -66°; C11 on C12 equatorial | 13.8 |
| 5 | C1-O2-C3-O4 -1°; O2-C3-C5-C6 -75°; O7-C8-C9-C10 -175°; C8-C9-C10-C11 -59°; C9-C10-C11-C12 -178°; C11 on C12 axial; hydrogen bond N18-H···O4 2.18 Å | 23.7 |

O=C(Cc1nnns1)[C@@H]1CCc2cncnc21

| conformer | shape | ΔE (kJ/mol) |
| --- | --- | --- |
| 1 | O1-C2-C3-C4 7°; C2-C3-C4-N5 175°; O1-C2-C9-C10 14° | 0.0 |
| 2 | O1-C2-C3-C4 -146°; C2-C3-C4-N5 79°; O1-C2-C9-C10 8° | 5.6 |
| 3 | O1-C2-C3-C4 -137°; C2-C3-C4-N5 80°; O1-C2-C9-C10 7° | 6.0 |
| 4 | O1-C2-C3-C4 -94°; C2-C3-C4-N5 -82°; O1-C2-C9-C10 11° | 7.0 |
| 5 | O1-C2-C3-C4 -123°; C2-C3-C4-N5 18°; O1-C2-C9-C10 11° | 9.3 |